Conformers (calculated, isolated molecules, atoms numbered as in the SMILES, hydrogens last, ±0.004 eV)

C/N=C(/COc1ccccc1)[C@H]1CO1

{"conformer": "1", "shape": "N2-C3-C4-O5 137°; C3-C4-O5-C6 -72°; C4-O5-C6-C7 178°; N2-C3-C12-C13 -100°", "delta_e_ev": 0.000}
{"conformer": "2", "shape": "N2-C3-C4-O5 132°; C3-C4-O5-C6 -70°; C4-O5-C6-C7 -5°; N2-C3-C12-C13 71°", "delta_e_ev": 0.021}
{"conformer": "3", "shape": "N2-C3-C4-O5 -146°; C3-C4-O5-C6 67°; C4-O5-C6-C7 8°; N2-C3-C12-C13 -128°", "delta_e_ev": 0.024}
{"conformer": "4", "shape": "N2-C3-C4-O5 -138°; C3-C4-O5-C6 -173°; C4-O5-C6-C7 173°; N2-C3-C12-C13 -119°", "delta_e_ev": 0.053}
{"conformer": "5", "shape": "N2-C3-C4-O5 124°; C3-C4-O5-C6 175°; C4-O5-C6-C7 -176°; N2-C3-C12-C13 83°", "delta_e_ev": 0.061}

C/N=C(\COc1ccccc1)[C@H]1CO1

{"conformer": "1", "shape": "N2-C3-C4-O5 -71°; C3-C4-O5-C6 178°; C4-O5-C6-C7 2°; N2-C3-C12-C13 142°", "delta_e_ev": 0.000}
{"conformer": "2", "shape": "N2-C3-C4-O5 -76°; C3-C4-O5-C6 -180°; C4-O5-C6-C7 -1°; N2-C3-C12-C13 144°", "delta_e_ev": 0.002}
{"conformer": "3", "shape": "N2-C3-C4-O5 -39°; C3-C4-O5-C6 -65°; C4-O5-C6-C7 -10°; N2-C3-C12-C13 68°", "delta_e_ev": 0.107}
{"conformer": "4", "shape": "N2-C3-C4-O5 157°; C3-C4-O5-C6 -71°; C4-O5-C6-C7 179°; N2-C3-C12-C13 -58°", "delta_e_ev": 0.137}

C/N=C(\COc1ccccc1)N(C)C

{"conformer": "1", "shape": "N2-C3-C4-O5 -146°; C3-C4-O5-C6 68°; C4-O5-C6-C7 1°; N2-C3-N12-C13 -139°", "delta_e_ev": 0.000}
{"conformer": "2", "shape": "N2-C3-C4-O5 -87°; C3-C4-O5-C6 180°; C4-O5-C6-C7 179°; N2-C3-N12-C13 140°", "delta_e_ev": 0.000}
{"conformer": "3", "shape": "N2-C3-C4-O5 -40°; C3-C4-O5-C6 -68°; C4-O5-C6-C7 -178°; N2-C3-N12-C13 -131°", "delta_e_ev": 0.038}

C/N=C(\COc1ccccc1)OC(F)(F)F

{"conformer": "1", "shape": "N2-C3-C4-O5 -41°; C3-C4-O5-C6 -66°; C4-O5-C6-C7 -5°; N2-C3-O12-C13 -3°; C3-O12-C13-F14 -60°", "delta_e_ev": 0.000}
{"conformer": "2", "shape": "N2-C3-C4-O5 -59°; C3-C4-O5-C6 175°; C4-O5-C6-C7 -176°; N2-C3-O12-C13 -3°; C3-O12-C13-F14 -60°", "delta_e_ev": 0.046}
{"conformer": "3", "shape": "N2-C3-C4-O5 -158°; C3-C4-O5-C6 69°; C4-O5-C6-C7 -180°; N2-C3-O12-C13 4°; C3-O12-C13-F14 -64°", "delta_e_ev": 0.079}

C/N=C(/CP(C)C)C(F)(F)F

{"conformer": "1", "shape": "N2-C3-C4-P5 -98°; C3-C4-P5-C6 78°; N2-C3-C8-F9 -59°", "delta_e_ev": 0.000}
{"conformer": "2", "shape": "N2-C3-C4-P5 -88°; C3-C4-P5-C6 53°; N2-C3-C8-F9 59°", "delta_e_ev": 0.003}
{"conformer": "3", "shape": "N2-C3-C4-P5 -89°; C3-C4-P5-C6 -79°; N2-C3-C8-F9 -173°", "delta_e_ev": 0.055}
{"conformer": "4", "shape": "N2-C3-C4-P5 -83°; C3-C4-P5-C6 -174°; N2-C3-C8-F9 -178°", "delta_e_ev": 0.057}

C/N=C(\CP(C)C)C(F)(F)F

{"conformer": "1", "shape": "N2-C3-C4-P5 -69°; C3-C4-P5-C6 -179°; N2-C3-C8-F9 7°", "delta_e_ev": 0.000}
{"conformer": "2", "shape": "N2-C3-C4-P5 83°; C3-C4-P5-C6 -178°; N2-C3-C8-F9 -81°", "delta_e_ev": 0.037}
{"conformer": "3", "shape": "N2-C3-C4-P5 -90°; C3-C4-P5-C6 44°; N2-C3-C8-F9 -56°", "delta_e_ev": 0.038}
{"conformer": "4", "shape": "N2-C3-C4-P5 -111°; C3-C4-P5-C6 170°; N2-C3-C8-F9 -150°", "delta_e_ev": 0.063}